Oxime formation with NO by substituent (calculated, gas phase, 298.15 K, from a machine-learned potential, ±0.5 kcal/mol)

substituent: molecule | product | reaction enthalpy (kcal/mol)
hydroxymethyl: COCC(=O)CCO | COCC(CCO)=NO + O | -9.9
aminomethyl: COCC(=O)CCN | COCC(CCN)=NO + O | -10.0
oxiranyl: COCC(=O)CC1CO1 | COCC(CC1CO1)=NO + O | -12.1
methoxycarbonyl: COCC(=O)CC(=O)OC | COCC(CC(=O)OC)=NO + O | -11.7
isopropyl: COCC(=O)CC(C)C | COCC(CC(C)C)=NO + O | -11.3
dimethylamino: COCC(=O)CN(C)C | COCC(CN(C)C)=NO + O | -12.1
carboxy: COCC(=O)CC(=O)O | COCC(CC(=O)O)=NO + O | -11.6
cyclopropyl: COCC(=O)CC1CC1 | COCC(CC1CC1)=NO + O | -12.1
trifluoromethyl: COCC(=O)CC(F)(F)F | COCC(CC(F)(F)F)=NO + O | -12.9
chloro: COCC(=O)CCl | COCC(CCl)=NO + O | -12.7
H: COCC(C)=O | COCC(C)=NO + O | -11.5
vinyl: C=CCC(=O)COC | C=CCC(COC)=NO + O | -11.9
acetamido: COCC(=O)CNC(C)=O | COCC(CNC(C)=O)=NO + O | -10.1
mercapto: COCC(=O)CS | COCC(CS)=NO + O | -12.0
acetoxy: COCC(=O)COC(C)=O | COCC(COC(C)=O)=NO + O | -10.0
hydroxy: COCC(=O)CO | COCC(CO)=NO + O | -9.9
methylsulfonyl: COCC(=O)CS(C)(=O)=O | COCC(CS(C)(=O)=O)=NO + O | -12.2
carbamoyl: COCC(=O)CC(N)=O | COCC(CC(N)=O)=NO + O | -12.2
methyl: CCC(=O)COC | CCC(COC)=NO + O | -10.6
ethyl: CCCC(=O)COC | CCCC(COC)=NO + O | -11.1